Tautomeric equilibria, computed (gas phase, 298.15 K, ±0.6 kcal/mol)

tautomer A	tautomer B	ΔH (A to B) (kcal/mol)	ΔG (A to B) (kcal/mol)
CC(=O)Nc1ccncc1C(C)(C)C	C=C(O)Nc1ccncc1C(C)(C)C	23.0	23.6
CC(=O)Nc1ccncc1C(C)(C)C	CC(=O)N=c1cc[nH]cc1C(C)(C)C	12.2	12.4
CC(=O)Nc1ccncc1C(C)(C)C	C=C(O)N=c1cc[nH]cc1C(C)(C)C	30.3	31.0
CC(=O)Nc1ccncc1C(C)(C)C	CC(O)=Nc1ccncc1C(C)(C)C	6.9	7.3